**Reaction enthalpies from bond strengths, computed (isolated molecules, 298.15 K, bond dissociation enthalpies in kJ/mol, from a machine-learned potential, ±2 kJ/mol)**

C=CC([SiH3])N=C=O + [H][H] (hydrogen) -> C=C (ethylene) + O=C=NC[SiH3]; broken C-C in C=CC([SiH3])N=C=O 379.9, H-H in [H][H] (hydrogen) 435.4; formed C-H in C=C (ethylene) 462.1, C-H in O=C=NC[SiH3] 374.7; ΔH 815.3 - 836.8 = -21.5 kJ/mol

[N-]=[N+]=CCC(O)CO + CCl (chloromethane) -> C (methane) + [N-]=[N+]=CC(Cl)C(O)CO; broken H-C in [N-]=[N+]=CCC(O)CO 316.4, C-Cl in CCl (chloromethane) 349.7; formed H-C in C (methane) 438.0, C-Cl in [N-]=[N+]=CC(Cl)C(O)CO 256.0; ΔH 666.1 - 694.0 = -27.9 kJ/mol